Geometry, calculated (isolated molecules, Å, at the energy minimum):

FC(F)(F)n1nnnc1Cl, C2ClF3N4:

Rotational constants (GHz): 1.631, 1.186, 0.779

10
FC(F)(F)n1nnnc1Cl C2ClF3N4
C 0.07 -0.01 1.26
N -0.61 1.99 0.99
F -0.12 0.03 -2.30
F -0.63 -1.69 -1.11
N -0.51 1.52 -0.20
F 1.41 -1.02 -1.21
N -0.25 1.06 1.93
Cl 0.58 -1.48 1.89
C 0.15 -0.62 -1.19
N -0.08 0.24 -0.06

FC(F)(F)n1nnnc1OC1CCCCC1, C8H11F3N4O:

Rotational constants (GHz): 1.098, 0.291, 0.256

27
FC(F)(F)n1nnnc1OC1CCCCC1 C8H11F3N4O
H 1.49 0.57 1.82
H 2.58 2.61 0.86
N -2.44 -0.94 0.44
H -0.14 2.46 -2.47
N -2.82 -3.10 0.66
C -0.00 2.23 -1.41
C -1.28 -1.54 0.51
C 1.38 0.82 0.76
C 0.01 0.40 0.28
C 1.37 2.68 -0.94
H -1.19 0.42 -1.50
C 1.58 2.32 0.53
H 2.14 2.19 -1.54
C -0.20 0.73 -1.19
H 2.13 0.25 0.21
F 0.31 -3.71 1.75
H 0.87 2.88 1.14
H -0.77 0.86 0.88
N -1.47 -2.87 0.65
H 1.49 3.75 -1.08
F 0.23 -3.96 -0.37
O -0.07 -1.04 0.49
N -3.36 -1.95 0.54
H 0.53 0.17 -1.77
F -1.11 -5.07 0.90
H -0.77 2.78 -0.87
C -0.50 -3.92 0.73

FC(F)(/N=N/[C@]12CCCC[C@H]1SCOC2)n1ncnn1, C10H14F2N6OS:

Rotational constants (GHz): 0.530, 0.216, 0.211

34
FC(F)(/N=N/[C@]12CCCC[C@H]1SCOC2)n1ncnn1 C10H14F2N6OS
N 3.55 -1.30 0.56
C -0.30 0.48 -0.66
F 3.70 1.38 0.83
H -2.24 2.50 1.39
H 3.68 -3.40 0.41
C 0.29 0.62 -2.08
S -2.50 -0.77 -1.78
N 1.47 1.16 0.62
N 2.25 -1.38 2.37
C 2.66 0.80 1.40
H -0.76 -1.32 -3.33
C -1.18 -0.78 -0.54
H -0.87 1.54 1.91
N 2.91 -0.62 1.50
C -1.04 1.74 -0.23
F 2.49 1.28 2.62
H -0.96 -1.06 1.56
H -2.07 -0.37 -4.07
N 0.89 0.17 0.16
N 2.51 -2.61 2.03
H -2.42 -1.77 0.90
H -1.82 1.92 -0.97
C -1.78 -0.89 0.86
H -0.36 2.59 -0.26
H 0.88 1.53 -2.12
O -0.69 0.72 -3.08
C -2.55 0.37 1.26
H -3.42 0.49 0.60
C -1.43 -0.47 -3.20
H 0.95 -0.24 -2.27
C 3.30 -2.54 0.93
C -1.66 1.60 1.16
H -0.54 -1.64 -0.74
H -2.93 0.25 2.27

FC(F)(/N=N/[C@]12CCCC[C@@H]1SCOC2)n1ncnn1, C10H14F2N6OS:

Rotational constants (GHz): 0.439, 0.279, 0.260

34
FC(F)(/N=N/[C@]12CCCC[C@@H]1SCOC2)n1ncnn1 C10H14F2N6OS
H 0.37 0.30 3.06
H -2.21 -3.50 0.67
H -0.76 2.40 2.40
H 1.22 0.25 1.52
H -2.42 -0.28 -1.72
H -3.18 -0.18 -0.11
C 0.12 2.08 1.84
C 3.54 -1.62 -0.26
C -0.06 2.45 0.37
N 0.05 -0.31 -2.01
C -2.17 -2.42 0.71
N 3.78 -0.28 -0.25
C -1.07 0.17 -0.09
N 2.44 -0.81 -1.77
F 1.16 -1.70 -3.40
N 0.17 -0.22 -0.79
N 3.05 0.22 -1.20
H -0.23 3.52 0.27
O -2.22 -1.94 -0.60
H 4.00 -2.31 0.42
C -0.87 -0.18 1.39
N 2.68 -1.98 -1.20
H -1.32 1.91 -1.32
H -2.16 1.98 0.23
C 0.30 0.57 2.01
C -2.30 -0.54 -0.66
H -1.79 0.10 1.92
F 1.60 0.42 -3.46
S -0.65 -1.97 1.58
C 1.32 -0.61 -2.67
H 0.98 2.60 2.26
H 0.87 2.22 -0.17
C -1.22 1.69 -0.25
H -3.02 -2.04 1.29

FC(F)(NC[C@]12CCC[C@H]1CCOCN2)n1ccnc1, C13H20F2N4O:

Rotational constants (GHz): 0.756, 0.169, 0.166

40
FC(F)(NC[C@]12CCC[C@H]1CCOCN2)n1ccnc1 C13H20F2N4O
H -3.75 0.51 -0.85
H -1.58 1.56 -1.12
C -2.47 -0.91 -1.94
C -0.15 -1.61 -2.86
H -0.88 -1.42 1.07
H -2.51 -0.27 -2.82
H 1.58 1.41 -2.79
F 2.23 -1.32 2.39
C -1.03 -1.34 -1.65
N 2.93 1.58 5.01
H -0.54 -2.48 -3.40
C -0.02 -0.94 0.61
H 0.22 2.27 -2.04
C -1.62 0.72 -0.42
H 0.92 -0.42 -4.33
H 0.85 -1.89 -2.52
C -0.06 -0.44 -3.85
F 0.30 -1.28 3.34
C 1.00 1.71 3.84
C 2.82 0.52 4.26
H -1.58 1.13 0.59
H 0.06 1.96 3.39
H -3.12 -1.77 -2.12
C 1.17 -0.49 2.67
H 3.52 -0.29 4.20
H 0.71 -1.73 0.36
H -1.07 -2.27 -1.08
N 1.67 0.55 3.51
H -3.07 -0.78 0.13
N 0.75 0.44 -1.18
H 1.63 3.27 5.24
C -2.87 -0.11 -0.70
N 0.54 0.03 1.54
C 0.59 1.29 -2.34
H 1.47 -0.24 -1.35
C 1.80 2.33 4.75
C -0.45 -0.24 -0.68
H -0.80 -0.56 -4.64
O -0.35 0.83 -3.29
H 1.15 0.68 1.05

FC(F)(NC[C@]12CCC[C@@H]1CCOCN2)n1ccnc1, C13H20F2N4O:

Rotational constants (GHz): 0.539, 0.250, 0.214

40
FC(F)(NC[C@]12CCC[C@@H]1CCOCN2)n1ccnc1 C13H20F2N4O
C -0.73 -2.56 -1.74
F 1.41 1.47 -2.86
C 1.02 1.73 -1.59
C -2.51 -1.00 -1.49
H 4.23 4.38 0.37
C 2.48 3.58 -0.69
O -1.33 -1.37 -2.22
N 0.51 0.57 -1.03
H 0.68 0.56 1.06
C -0.09 0.70 0.29
C -0.84 -1.75 0.68
H -3.19 -0.56 -2.21
H 0.93 -1.56 1.91
H -0.04 -2.89 -2.51
H -1.50 -3.33 -1.63
H -2.95 -1.91 -1.09
H 0.91 -1.78 -0.58
C -1.78 0.01 1.96
C 3.63 3.55 0.04
H -0.09 0.08 -1.70
H -0.19 -2.78 2.49
N 3.99 2.25 0.34
H 1.90 4.38 -1.10
H 3.01 0.43 -0.18
H -0.07 -0.01 3.32
H -1.88 1.08 2.17
C 0.01 -2.37 -0.42
H -1.33 -1.13 3.76
C -1.26 -0.26 0.54
F 0.11 2.75 -1.71
C -0.13 -1.78 2.05
C 3.06 1.51 -0.19
H 0.34 -3.36 -0.08
H -2.25 0.89 -0.83
H -2.78 -0.43 2.03
H -1.77 -2.31 0.78
N -2.31 -0.04 -0.45
H -0.49 1.71 0.43
C -0.81 -0.70 2.91
N 2.11 2.26 -0.82